Calculated positions (Å), a molecule relaxed and distorted. Atoms in the order of the SMILES, hydrogens last

CC#CC#CC[N+](=O)[O-]:

1.221 eV higher:
Positions:
C1 3.283 -1.780 -1.325
C2 2.124 -1.084 -0.636
C3 1.189 -0.592 -0.203
C4 -0.006 0.094 0.257
C5 -0.858 0.612 0.764
C6 -2.090 1.247 1.344
N7 -3.174 1.365 0.352
O8 -3.956 0.437 0.317
O9 -3.236 2.365 -0.367
H10 4.108 -1.115 -1.236
H11 3.118 -2.112 -2.279
H12 3.572 -2.604 -0.663
H13 -2.447 0.729 2.219
H14 -1.850 2.243 1.599

Relaxed:
Positions:
C1 3.302 -1.753 -1.288
C2 2.133 -1.100 -0.718
C3 1.162 -0.552 -0.246
C4 0.067 0.069 0.294
C5 -0.898 0.617 0.774
C6 -2.047 1.277 1.363
N7 -3.156 1.381 0.344
O8 -3.947 0.457 0.295
O9 -3.169 2.378 -0.357
H10 4.156 -1.079 -1.282
H11 3.107 -2.053 -2.316
H12 3.560 -2.642 -0.715
H13 -2.455 0.707 2.192
H14 -1.816 2.295 1.661